A distorted molecule: calculated positions (Å), displacements from the relaxed shape (Å), forces (kcal/mol/Å, ±0.2) and work on the way back, half of force times distance (kcal/mol); atoms in the order of the SMILES, hydrogens last

## OCCc1cccc(S)c1

20
positions, displacements, forces, work
O 1.892 1.252 -1.397 -0.086 -0.106 -0.052 2.7 89.3 13.9 5.2
C 1.159 2.265 -0.508 0.079 0.048 0.160 -141.7 -81.0 -573.0 53.4
C -0.375 1.688 -0.720 -0.021 -0.005 -0.035 -4.8 45.0 50.1 0.9
C -0.452 0.182 -0.018 0.010 -0.190 -0.042 -19.4 346.7 128.9 35.7
C -0.487 0.273 1.381 0.137 -0.045 -0.027 -23.0 -106.9 -13.2 -1.0
C -0.633 -1.034 1.993 0.027 -0.127 -0.069 0.9 243.7 69.6 17.9
C -0.527 -2.112 1.421 0.005 -0.019 0.071 56.6 -74.9 -247.4 7.9
C -0.230 -2.007 -0.015 0.138 0.044 0.018 -29.1 -45.4 -8.2 3.1
S -0.147 -3.692 -0.768 0.070 -0.108 0.122 6.9 54.9 -15.0 3.6
C -0.300 -0.734 -0.799 0.035 0.086 -0.111 -2.6 -289.1 388.0 34.0
H 2.001 0.428 -0.990 0.015 -0.090 -0.108 1.4 -35.5 32.6 0.2
H 1.204 3.292 -1.132 0.073 0.119 0.055 4.8 -56.8 35.4 2.2
H 1.280 2.380 0.297 -0.120 0.004 -0.070 98.1 46.7 461.6 21.9
H -1.013 2.594 -0.059 -0.013 0.165 0.145 24.9 -66.1 -46.3 9.0
H -0.673 1.647 -1.838 0.002 0.057 -0.115 12.8 6.8 46.1 2.4
H -0.853 1.097 1.898 -0.126 -0.139 -0.073 -0.2 35.3 14.1 3.0
H -0.799 -1.144 2.975 -0.005 -0.201 -0.159 -18.6 13.9 87.4 8.3
H -0.677 -2.980 1.844 -0.117 0.063 -0.020 -10.7 -103.1 44.5 3.1
H 0.045 -3.085 -1.974 0.096 -0.024 0.134 -1.4 -19.9 6.1 -0.6
H -0.226 -0.749 -1.614 -0.010 0.031 0.150 42.3 -3.5 -475.2 35.9

Sum of the work: 246.2 kcal/mol. Energy above the relaxed shape: 218.5 kcal/mol